Computed conformers (isolated molecules, atoms numbered as in the SMILES, hydrogens last, ±0.4 kJ/mol)

C#C[C@H]1C[C@]2(O)[C@@H](CCC[C@@H]2N(C)C)[C@H]1NO:

conformer	shape	relative energy (kJ/mol)
1	C4-C5-O6-H22 85°; C10-C11-N12-C13 -40°; C7-C15-N16-O17 -174°; C15-N16-O17-H39 122°; C4 on C5 axial; O6 on C5 equatorial; C15 on C7 equatorial; N12 on C11 equatorial; hydrogen bond O6-H···N12 2.21 Å	0.0
2	C4-C5-O6-H22 85°; C10-C11-N12-C13 -40°; C7-C15-N16-O17 -52°; C15-N16-O17-H39 -123°; C4 on C5 axial; O6 on C5 equatorial; C15 on C7 equatorial; N12 on C11 equatorial; hydrogen bond O6-H···N12 2.21 Å	0.7
3	C4-C5-O6-H22 86°; C10-C11-N12-C13 85°; C7-C15-N16-O17 -172°; C15-N16-O17-H39 -109°; C4 on C5 axial; O6 on C5 equatorial; C15 on C7 equatorial; N12 on C11 equatorial; hydrogen bond O6-H···N12 2.20 Å	2.2
4	C4-C5-O6-H22 -172°; C10-C11-N12-C13 49°; C7-C15-N16-O17 -174°; C15-N16-O17-H39 123°; C4 on C5 axial; O6 on C5 equatorial; C15 on C7 equatorial; N12 on C11 equatorial	19.6

C#C[C@H]1C[C@]2(OC)N(C#C)COC[C@]12O:

conformer	shape	relative energy (kJ/mol)
1	C4-C5-O6-C7 -66°; C13-C14-O15-H28 102°; hydrogen bond O15-H···O6 2.08 Å	0.0
2	C4-C5-O6-C7 22°; C13-C14-O15-H28 -96°	10.3
3	C4-C5-O6-C7 -64°; C13-C14-O15-H28 163°; hydrogen bond O15-H···O6 2.17 Å	16.5
4	C4-C5-O6-C7 -71°; C13-C14-O15-H28 170°	17.1
5	C4-C5-O6-C7 -65°; C13-C14-O15-H28 100°; hydrogen bond O15-H···O6 2.05 Å	17.2

C#C[C@H]1C[C@@]2(OC)N(C#C)COC[C@]12O:

conformer	shape	relative energy (kJ/mol)
1	C4-C5-O6-C7 80°; C13-C14-O15-H28 40°; hydrogen bond O15-H···O12 2.11 Å	0.0
2	C4-C5-O6-C7 81°; C13-C14-O15-H28 48°; hydrogen bond O15-H···O12 2.16 Å	2.3
3	C4-C5-O6-C7 81°; C13-C14-O15-H28 -107°	12.8
4	C4-C5-O6-C7 83°; C13-C14-O15-H28 -105°	16.5

C#C[C@H]1C[C@H]2[C@H](C1)[C@H](C#N)CS[C@@H]2N:

conformer	shape	relative energy (kJ/mol)
1	S12-C13-N14-H27 59°; C4 on C5 equatorial; C7 on C6 equatorial; C9 on C8 axial; N14 on C13 equatorial	0.0
2	S12-C13-N14-H27 -71°; C4 on C5 equatorial; C7 on C6 equatorial; C9 on C8 axial; N14 on C13 equatorial	10.4
3	S12-C13-N14-H27 -173°; C4 on C5 equatorial; C7 on C6 equatorial; C9 on C8 axial; N14 on C13 equatorial	12.0
4	S12-C13-N14-H27 -64°	13.9
5	S12-C13-N14-H27 -64°	16.7

C#C[C@H]1C[C@H]2[C@H](C1)[C@H](N)SC[C@H]2C#N:

conformer	shape	relative energy (kJ/mol)
1	C6-C8-N9-H24 -58°	0.0
2	C6-C8-N9-H24 173°	2.8
3	C6-C8-N9-H24 -47°	4.5
4	C6-C8-N9-H24 -54°	7.5

C#C[C@H]1C[C@H]2[C@@H](C1)[C@H](C#N)CS[C@@H]2N:

conformer	shape	relative energy (kJ/mol)
1	S12-C13-N14-H27 57°; C4 on C5 axial; C7 on C6 equatorial; C9 on C8 equatorial; N14 on C13 axial	0.0
2	S12-C13-N14-H27 -60°; C4 on C5 equatorial; C7 on C6 axial; C9 on C8 axial; N14 on C13 equatorial	4.2
3	S12-C13-N14-H27 61°	6.2
4	S12-C13-N14-H27 63°	11.6
5	S12-C13-N14-H27 -178°; C4 on C5 axial; C7 on C6 equatorial; C9 on C8 equatorial; N14 on C13 axial	14.9